Calculated electron affinities of radicals (isolated molecules, 298.15 K, from a machine-learned potential, ±3 kJ/mol):

radical	anion	electron affinity (kJ/mol)
[CH2]C(=O)Nc1ccc2cc[nH]c2c1	[CH2-]C(=O)Nc1ccc2cc[nH]c2c1	178
[CH2]C(=O)Oc1c[nH]c2cc(C(C)C)ccc12	[CH2-]C(=O)Oc1c[nH]c2cc(C(C)C)ccc12	197
[CH2]C(=O)Oc1c[nH]c2cc(C(C)(C)C)ccc12	[CH2-]C(=O)Oc1c[nH]c2cc(C(C)(C)C)ccc12	199
[CH2]C(=O)Nc1ccc2c([N+](=O)[O-])c[nH]c2c1	[CH2-]C(=O)Nc1ccc2c([N+](=O)[O-])c[nH]c2c1	213
[CH2]C(=O)Oc1c[nH]c2cc(C=O)ccc12	[CH2-]C(=O)Oc1c[nH]c2cc(C=O)ccc12	223
[CH2]C(=O)Oc1c[nH]c2cc(C#N)ccc12	[CH2-]C(=O)Oc1c[nH]c2cc(C#N)ccc12	231
CC(=O)[N]c1ccc2cc[nH]c2c1	CC(=O)[N-]c1ccc2cc[nH]c2c1	241
CC(=O)OC1=C[N]c2cc(C(C)C)ccc21	CC(=O)Oc1c[n-]c2cc(C(C)C)ccc12	245
CC(=O)OC1=C[N]c2cc(C(C)(C)C)ccc21	CC(=O)Oc1c[n-]c2cc(C(C)(C)C)ccc12	246
CC(=O)Nc1ccc2c(c1)[N]C=C2	CC(=O)Nc1ccc2cc[n-]c2c1	258
CC(=O)[N]c1ccc2c([N+](=O)[O-])c[nH]c2c1	CC(=O)[N-]c1ccc2c([N+](=O)[O-])c[nH]c2c1	288
CC(=O)OC1=C[N]c2cc(C=O)ccc21	CC(=O)Oc1c[n-]c2cc(C=O)ccc12	294
CC(=O)OC1=C[N]c2cc(C#N)ccc21	CC(=O)Oc1c[n-]c2cc(C#N)ccc12	303
CC(=O)Nc1ccc2c(c1)[N]C=C2[N+](=O)[O-]	CC(=O)Nc1ccc2c([N+](=O)[O-])c[n-]c2c1	347